## Computed reaction energies (gas phase, 298.15 K, ±0.8 kcal/mol)

reaction: reaction enthalpy (kcal/mol)
CSc1csc(-c2ccccc2)n1 + ClCl (chlorine) -> ClCSc1csc(-c2ccccc2)n1 + Cl (hydrogen chloride): -27.1